Calculated conformers (gas phase, atoms numbered as in the SMILES, hydrogens last, ±0.004 eV)

NC[C@@H]1C[C@H](S(=O)(=O)c2ccccn2)[C@H]1CO

conformer: shape | relative energy (eV)
- 1: H18-N1-C2-C3 79°; N1-C2-C3-C4 176°; C4-C5-S6-O7 77°; C5-S6-C9-C10 126°; C5-C15-C16-O17 177°; hydrogen bond O17-H···N1 1.97 Å | 0.000
- 2: H18-N1-C2-C3 -164°; N1-C2-C3-C4 176°; C4-C5-S6-O7 -168°; C5-S6-C9-C10 133°; C5-C15-C16-O17 177°; hydrogen bond O17-H···N1 1.99 Å | 0.048
- 3: H18-N1-C2-C3 -166°; N1-C2-C3-C4 175°; C4-C5-S6-O7 49°; C5-S6-C9-C10 -117°; C5-C15-C16-O17 179°; hydrogen bond O17-H···N1 2.00 Å | 0.086
- 4: H18-N1-C2-C3 148°; N1-C2-C3-C4 167°; C4-C5-S6-O7 -173°; C5-S6-C9-C10 -133°; C5-C15-C16-O17 173°; hydrogen bond O17-H···N1 2.08 Å | 0.087
- 5: H18-N1-C2-C3 -177°; N1-C2-C3-C4 -70°; C4-C5-S6-O7 -36°; C5-S6-C9-C10 169°; C5-C15-C16-O17 -79°; hydrogen bond O17-H···O8 2.04 Å | 0.153

F[C@@H](Cl)CCCl

- 1: F1-C2-C4-C5 179°; C2-C4-C5-Cl6 -62° | 0.000
- 2: F1-C2-C4-C5 60°; C2-C4-C5-Cl6 66° | 0.001
- 3: F1-C2-C4-C5 -58°; C2-C4-C5-Cl6 178° | 0.040
- 4: F1-C2-C4-C5 60°; C2-C4-C5-Cl6 178° | 0.052
- 5: F1-C2-C4-C5 -64°; C2-C4-C5-Cl6 76° | 0.128

11
F[C@@H](Cl)CCCl conformer 1, 0.000 eV
F -2.046 0.962 -0.839
C -1.065 0.657 0.059
Cl -1.811 -0.186 1.434
C -0.031 -0.206 -0.620
C 1.131 -0.587 0.270
Cl 2.039 0.857 0.807
H -0.657 1.584 0.450
H 0.330 0.346 -1.489
H -0.523 -1.114 -0.970
H 1.835 -1.214 -0.267
H 0.797 -1.099 1.166

11
F[C@@H](Cl)CCCl conformer 2, 0.001 eV
F 0.045 0.059 1.952
C 0.664 0.581 0.849
Cl 2.398 0.716 1.189
C 0.425 -0.322 -0.334
C -1.049 -0.480 -0.644
Cl -1.763 1.064 -1.195
H 0.289 1.589 0.701
H 0.848 -1.302 -0.104
H 0.952 0.082 -1.197
H -1.199 -1.195 -1.446
H -1.611 -0.792 0.230

11
F[C@@H](Cl)CCCl conformer 3, 0.040 eV
F 1.936 0.043 0.552
C 1.141 -0.532 -0.400
Cl 0.827 -2.216 0.078
C -0.138 0.257 -0.549
C -0.911 0.371 0.748
Cl -2.371 1.363 0.492
H 1.708 -0.579 -1.325
H -0.752 -0.219 -1.313
H 0.131 1.252 -0.906
H -0.326 0.857 1.521
H -1.244 -0.599 1.102

11
F[C@@H](Cl)CCCl conformer 4, 0.052 eV
F -1.796 0.354 0.774
C -1.192 0.125 -0.432
Cl -1.921 1.197 -1.639
C 0.291 0.375 -0.317
C 0.909 -0.547 0.716
Cl 2.670 -0.285 0.795
H -1.433 -0.892 -0.733
H 0.452 1.417 -0.043
H 0.748 0.208 -1.291
H 0.758 -1.593 0.462
H 0.513 -0.358 1.708